Electron affinities of radicals, calculated (gas phase, 298.15 K, ±2 kJ/mol)

| radical | anion | electron affinity (kJ/mol) |
| --- | --- | --- |
| [CH2]S(=O)(=O)OCO | [CH2-]S(=O)(=O)OCO | 259 |
| C=CC([CH]C(N)=O)=NC | C=CC([CH-]C(N)=O)=NC | 205 |
| C=CC(CC([NH])=O)=NC | C=CC(CC([NH-])=O)=NC | 309 |